## Computed isomers (isolated molecules, 298.15 K)

### C12H20F3NS (±0.7 kcal/mol)

isomer	enthalpy above the lowest of these (kcal/mol)
FC(F)(F)[C@H]1NCC[C@H]2CCCCC[C@@H]2CS1	13.4
CC(C)(C)N1CS[C@H]2CCC[C@H](C(F)(F)F)[C@H]21	0.0

### C4H6F3NO2S (±0.5 kcal/mol)

isomer	enthalpy above the lowest of these (kcal/mol)
C[S@](=O)C[C@@H](N=O)C(F)(F)F	85.2
C[S@](=O)[C@H]1N[C@@H]1OC(F)(F)F	57.1
CSC/C(=N\O)OC(F)(F)F	54.0
C[S@](=O)CC(=N)OC(F)(F)F	35.0
CS(=O)(=O)CC(=N)C(F)(F)F	31.7
NCC(=S)OCOC(F)(F)F	28.5
O=CN(CS)COC(F)(F)F	13.8
N[C@H](C(=O)OCS)C(F)(F)F	11.1
O=C(COC(F)(F)F)NCS	7.1
O=C(CS)NCOC(F)(F)F	5.3
O=C(NCS)OCC(F)(F)F	2.1
O=C(NCC(F)(F)F)OCS	0.0

### C11H11NO4 (±0.3 kcal/mol)

isomer	enthalpy above the lowest of these (kcal/mol)
CC(=O)OCC(=O)/C=C(/O)c1ccncc1	11.9
CC(=O)OCC(=O)/C=C(\O)c1ccncc1	0.0